Relaxed molecules, computed positions (bohr). Atoms in the order of the SMILES, hydrogens last

FC(F)(F)[C@@H]1[C@@H]2C=CC=C[C@@H]21

atom,x (bohr),y (bohr),z (bohr)
F1,3.732,3.734,2.070
C2,2.196,1.763,2.517
F3,2.834,0.855,4.801
F4,-0.135,2.673,2.711
C5,2.573,-0.220,0.548
C6,1.359,-0.274,-2.027
C7,-0.760,1.366,-2.781
C8,-3.068,1.164,-1.742
C9,-3.629,-0.775,0.114
C10,-1.860,-2.439,0.859
C11,0.764,-2.329,-0.063
H12,4.534,-0.784,0.551
H13,2.670,-0.740,-3.522
H14,-0.426,2.692,-4.300
H15,-4.575,2.389,-2.372
H16,-5.537,-0.943,0.819
H17,-2.357,-3.990,2.093
H18,1.685,-4.142,-0.276

Angles: F1–C2–F3 106°, F1–C2–F4 107°, F1–C2–C5 110°, F3–C2–F4 107°, F3–C2–C5 110°, F4–C2–C5 116°, C2–C5–C6 126°, C2–C5–C11 126°, C6–C5–C11 61°, C5–C6–C7 124°, C5–C6–C11 59°, C7–C6–C11 116°, C6–C7–C8 122°, C7–C8–C9 121°, C8–C9–C10 121°, C9–C10–C11 122°, C5–C11–C6 59°, C5–C11–C10 124°, C6–C11–C10 116°

C[S@@](=O)/C=C/[C@@H]1C[C@H]1C(=O)O

atom,x (bohr),y (bohr),z (bohr)
C1,-6.274,2.164,3.822
S2,-4.729,3.494,1.102
O3,-2.893,5.378,2.056
C4,-2.990,0.742,0.302
C5,-0.474,0.842,0.329
C6,1.182,-1.270,-0.365
C7,3.708,-1.514,0.874
C8,3.584,-0.658,-1.833
C9,4.310,-2.520,-3.778
O10,4.030,-4.773,-3.607
O11,5.332,-1.407,-5.827
H12,-7.422,0.559,3.235
H13,-4.831,1.595,5.169
H14,-7.469,3.638,4.610
H15,-4.073,-0.889,-0.296
H16,0.394,2.605,0.926
H17,0.286,-3.021,-0.915
H18,4.405,-3.404,1.190
H19,4.226,-0.105,2.255
H20,3.958,1.299,-2.262
H21,5.737,-2.756,-6.989

Angles: C1–S2–O3 107°, C1–S2–C4 96°, O3–S2–C4 107°, S2–C4–C5 119°, C4–C5–C6 124°, C5–C6–C7 119°, C5–C6–C8 118°, C7–C6–C8 60°, C6–C7–C8 61°, C6–C8–C7 59°, C6–C8–C9 116°, C7–C8–C9 117°, C8–C9–O10 125°, C8–C9–O11 112°, O10–C9–O11 123°